Tautomers, calculated (isolated molecules, 298.15 K, from a machine-learned potential, ±0.5 kcal/mol)

tautomer A: tautomer B; ΔH (A to B) (kcal/mol); ΔG (A to B) (kcal/mol)
O=c1cc(CCl)[nH]c(=O)[nH]1: O=c1nc(CCl)cc(O)[nH]1; 18.8; 18.7
O=c1cc(CCl)[nH]c(=O)[nH]1: O=C1CC(CCl)=NC(=O)N1; 14.5; 13.8
O=c1cc(CCl)[nH]c(=O)[nH]1: Oc1cc(CCl)nc(O)n1; 11.1; 11.4
O=c1cc(CCl)[nH]c(=O)[nH]1: O=c1cc(CCl)nc(O)[nH]1; 9.5; 9.7